# Isomers (calculated, isolated molecules, 298.15 K)

## C12H14N2O2S (±0.03 eV)

isomer                                   ΔH relative to the lowest isomer listed (eV)
CC(=O)N[C@@]1(C)Cc2c(cccc2C(N)=O)S1      0.000
CCc1ccc(CO)c(Nc2cc(O)ns2)c1              1.556
CC(=O)N1CC[C@@H](/N=C/Oc2ccccc2)S1       2.263
O=C(Nc1cccnc1)[C@@H]1SCO[C@H]2CC[C@H]21  2.419
C#CO[C@@H]([C@@H]1CS1)n1cc(NC)cc1C(C)=O  5.140

## C12H17ClNP (±0.011 eV)

isomer                       ΔH relative to the lowest isomer listed (eV)
CN(/C=C/P(C)C)Cc1ccc(Cl)cc1  0.000
CN(/C=C\P(C)C)Cc1ccc(Cl)cc1  0.158

## C11H14S2 (±0.01 eV)

isomer                      ΔH relative to the lowest isomer listed (eV)
C=C[C@@H](CC)S/C=C\c1cccs1  0.000
C=C[C@@H](CC)S/C=C/c1cccs1  0.005

## C18H21N5S (±0.015 eV)

isomer                                          ΔH relative to the lowest isomer listed (eV)
C=Cc1ncncc1/N=N/[C@@H]1CC[C@@H]1NCc1ccc(SC)cc1  0.000
C=Cc1ncncc1/N=N/[C@@H]1CC[C@H]1NCc1ccc(SC)cc1   0.156
C=Cc1ncncc1/N=N\[C@@H]1CC[C@@H]1NCc1ccc(SC)cc1  0.569

## C8H14O2S (±0.009 eV)

isomer                            ΔH relative to the lowest isomer listed (eV)
CC(C)(C)[C@@H]1C[C@@H](S)C(=O)O1  0.000
CC(C)(C)[C@@H]1C[C@H](S)C(=O)O1   0.008

## C11H16BrN5O (±0.012 eV)

isomer                                   ΔH relative to the lowest isomer listed (eV)
O=C(N[C@@]12CCCC[C@@H]1CCN2)n1cc(Br)nn1  0.000
O=C(N[C@@]12CCCC[C@H]1CCN2)n1cc(Br)nn1   0.078

## C6H5Cl (±0.007 eV)

isomer           ΔH relative to the lowest isomer listed (eV)
C#C/C=C/C(=C)Cl  0.000
C#C/C=C\C(=C)Cl  0.140

## C6H10N2O (±0.008 eV)

isomer           ΔH relative to the lowest isomer listed (eV)
C/N=C(/CO)CCC#N  0.000
C/N=C(\CO)CCC#N  0.059